Tautomeric equilibria (computed, isolated molecules, 298.15 K, from a machine-learned potential, ±0.03 eV)

tautomer A: tautomer B, ΔH (A to B) (eV), ΔG (A to B) (eV), B at equilibrium (%)
CC(=O)Nc1cccc(S(=O)(=O)NCCO)c1: CC(O)=Nc1cccc(S(=O)(=O)NCCO)c1, 0.436, 0.434, <1
CC(=O)Nc1cccc(S(=O)(=O)NCCO)c1: C=C(O)Nc1cccc(S(=O)(=O)NCCO)c1, 1.105, 1.114, <1
CC(=O)Nc1cccc(S(=O)(=O)NCN(C)C)c1: C=C(O)Nc1cccc(S(=O)(=O)NCN(C)C)c1, 1.048, 1.068, <1
CC(=O)Nc1cccc(S(=O)(=O)NCN(C)C)c1: CC(O)=Nc1cccc(S(=O)(=O)NCN(C)C)c1, 0.423, 0.445, <1
CC(=O)Nc1cccc(S(=O)(=O)NCO)c1: C=C(O)Nc1cccc(S(=O)(=O)NCO)c1, 1.045, 1.063, <1
CC(=O)Nc1cccc(S(=O)(=O)NCO)c1: CC(O)=Nc1cccc(S(=O)(=O)NCO)c1, 0.424, 0.448, <1
CC(=O)Nc1cccc(S(=O)(=O)NCS)c1: CC(O)=Nc1cccc(S(=O)(=O)NCS)c1, 0.428, 0.451, <1
CC(=O)Nc1cccc(S(=O)(=O)NCS)c1: C=C(O)Nc1cccc(S(=O)(=O)NCS)c1, 1.041, 1.063, <1
CC(=O)Nc1cccc(S(=O)(=O)NC[N+](=O)[O-])c1: CC(O)=Nc1cccc(S(=O)(=O)NC[N+](=O)[O-])c1, 0.384, 0.400, <1
CC(=O)Nc1cccc(S(=O)(=O)NC[N+](=O)[O-])c1: C=C(O)Nc1cccc(S(=O)(=O)NC[N+](=O)[O-])c1, 1.027, 1.046, <1
CC(=O)Nc1cccc(S(=O)(=O)NC[N+](=O)[O-])c1: C=C(O)Nc1cccc(S(=O)(=O)NC=[N+]([O-])O)c1, 1.500, 1.581, <1
CC(=O)Nc1cccc(S(=O)(=O)NC[N+](=O)[O-])c1: CC(O)=Nc1cccc(S(=O)(=O)NC=[N+]([O-])O)c1, 0.981, 0.981, <1
CC(=O)OCNS(=O)(=O)c1cccc(C#N)c1: C=C(O)OCNS(=O)(=O)c1cccc(C#N)c1, 1.242, 1.261, <1
CC(=O)OCNS(=O)(=O)c1cccc(C(=O)O)c1: C=C(O)OCNS(=O)(=O)c1cccc(C(=O)O)c1, 1.177, 1.210, <1
CC(=O)OCNS(=O)(=O)c1cccc(C(C)=O)c1: C=C(O)OCNS(=O)(=O)c1cccc(C(=C)O)c1, 1.696, 1.740, <1
CC(=O)OCNS(=O)(=O)c1cccc(C(C)=O)c1: C=C(O)OCNS(=O)(=O)c1cccc(C(C)=O)c1, 1.239, 1.260, <1
CC(=O)OCNS(=O)(=O)c1cccc(C(C)=O)c1: C=C(O)c1cccc(S(=O)(=O)NCOC(C)=O)c1, 0.537, 0.549, <1
CC(=O)OCNS(=O)(=O)c1cccc(C(C)C)c1: C=C(O)OCNS(=O)(=O)c1cccc(C(C)C)c1, 1.323, 1.337, <1
CC(=O)OCNS(=O)(=O)c1cccc(C(N)=O)c1: CC(=O)OCNS(=O)(=O)c1cccc(C(=N)O)c1, 0.572, 0.594, <1
CC(=O)OCNS(=O)(=O)c1cccc(C(N)=O)c1: C=C(O)OCNS(=O)(=O)c1cccc(C(=N)O)c1, 1.849, 1.884, <1
CC(=O)OCNS(=O)(=O)c1cccc(C(N)=O)c1: C=C(O)OCNS(=O)(=O)c1cccc(C(N)=O)c1, 1.042, 1.115, <1
CC(=O)OCNS(=O)(=O)c1cccc(Cl)c1: C=C(O)OCNS(=O)(=O)c1cccc(Cl)c1, 1.252, 1.257, <1
CC(=O)OCNS(=O)(=O)c1cccc(F)c1: C=C(O)OCNS(=O)(=O)c1cccc(F)c1, 1.183, 1.199, <1